Bond strengths of O=C(O)C(Cc1ccccc1)NC1SCCCC1C(=O)O, calculated (gas phase, 298.15 K, some bonds left out, ±3 kJ/mol)

bond  radicals formed                                             bond dissociation enthalpy (kJ/mol)
C-H   O=C(O)C(Cc1cc[c]cc1)NC1SCCCC1C(=O)O + hydrogen atom, [H]    481
C-H   O=C(O)C(Cc1[c]cccc1)NC1SCCCC1C(=O)O + hydrogen atom, [H]    481
C-H   O=C(O)C(Cc1c[c]ccc1)NC1SCCCC1C(=O)O + hydrogen atom, [H]    480
O-H   [O]C(=O)C1CCCSC1NC(Cc1ccccc1)C(=O)O + hydrogen atom, [H]    470
C-O   O=[C]C1CCCSC1NC(Cc1ccccc1)C(=O)O + hydroxyl radical, [OH]   468
C-O   O=[C]C(Cc1ccccc1)NC1SCCCC1C(=O)O + hydroxyl radical, [OH]   463
C-C   [CH2]C(NC1SCCCC1C(=O)O)C(=O)O + phenyl radical, [c]1ccccc1  455
C-H   O=C(O)C(Cc1ccccc1)NC1SCC[CH]C1C(=O)O + hydrogen atom, [H]   421
C-H   O=C(O)C(Cc1ccccc1)NC1SC[CH]CC1C(=O)O + hydrogen atom, [H]   420
N-H   O=C(O)C(Cc1ccccc1)[N]C1SCCCC1C(=O)O + hydrogen atom, [H]    414
C-H   O=C(O)C(Cc1ccccc1)NC1S[CH]CCC1C(=O)O + hydrogen atom, [H]   404
C-C   O=C(O)C(Cc1ccccc1)NC1[CH]CCCS1 + O=[C]O                     394
C-H   O=C(O)C(Cc1ccccc1)N[C]1SCCCC1C(=O)O + hydrogen atom, [H]    392
C-H   O=C(O)[C]1CCCSC1NC(Cc1ccccc1)C(=O)O + hydrogen atom, [H]    392
C-H   O=C(O)C([CH]c1ccccc1)NC1SCCCC1C(=O)O + hydrogen atom, [H]   388
C-C   O=[C]O + O=C(O)C1CCCSC1N[CH]Cc1ccccc1                       365
C-N   [NH]C(Cc1ccccc1)C(=O)O + O=C(O)C1[CH]SCCC1                  349
C-N   O=C(O)[CH]Cc1ccccc1 + [NH]C1SCCCC1C(=O)O                    342
C-H   O=C(O)[C](Cc1ccccc1)NC1SCCCC1C(=O)O + hydrogen atom, [H]    338
C-C   O=C(O)[CH]NC1SCCCC1C(=O)O + benzyl radical, [CH2]c1ccccc1   265